# Conformers (computed, isolated molecules, atoms numbered as in the SMILES, hydrogens last, machine-learned potential, ±0.4 kJ/mol)

## C=C(C)CC(=O)Cc1ccc(OC)cc1

{"conformer": "1", "shape": "C1-C2-C4-C5 -118°; C2-C4-C5-O6 -121°; C4-C5-C7-C8 63°; C5-C7-C8-C9 -117°; C10-C11-O12-C13 1°", "energy_above_the_lowest_kj_per_mol": 0.0}
{"conformer": "2", "shape": "C1-C2-C4-C5 -117°; C2-C4-C5-O6 -116°; C4-C5-C7-C8 66°; C5-C7-C8-C9 -112°; C10-C11-O12-C13 1°", "energy_above_the_lowest_kj_per_mol": 0.0}
{"conformer": "3", "shape": "C1-C2-C4-C5 -107°; C2-C4-C5-O6 -94°; C4-C5-C7-C8 73°; C5-C7-C8-C9 66°; C10-C11-O12-C13 -179°", "energy_above_the_lowest_kj_per_mol": 0.6}
{"conformer": "4", "shape": "C1-C2-C4-C5 114°; C2-C4-C5-O6 -15°; C4-C5-C7-C8 -78°; C5-C7-C8-C9 -64°; C10-C11-O12-C13 0°", "energy_above_the_lowest_kj_per_mol": 2.0}
{"conformer": "5", "shape": "C1-C2-C4-C5 -111°; C2-C4-C5-O6 -73°; C4-C5-C7-C8 -59°; C5-C7-C8-C9 110°; C10-C11-O12-C13 1°", "energy_above_the_lowest_kj_per_mol": 2.3}

## CC(=O)N[C@H]1C[C@H](S(C)(=O)=O)CC[C@H]1N(C)C

{"conformer": "1", "shape": "C1-C2-N4-C5 172°; C2-N4-C5-C6 68°; C6-C7-S8-C9 63°; C13-C14-N15-C16 -178°; N4 on C5 axial; S8 on C7 equatorial; N15 on C14 equatorial", "energy_above_the_lowest_kj_per_mol": 0.0}
{"conformer": "2", "shape": "C1-C2-N4-C5 169°; C2-N4-C5-C6 77°; C6-C7-S8-C9 173°; C13-C14-N15-C16 -56°; N4 on C5 axial; S8 on C7 equatorial; N15 on C14 equatorial", "energy_above_the_lowest_kj_per_mol": 7.8}
{"conformer": "3", "shape": "C1-C2-N4-C5 169°; C2-N4-C5-C6 78°; C6-C7-S8-C9 -58°; C13-C14-N15-C16 -56°; N4 on C5 axial; S8 on C7 equatorial; N15 on C14 equatorial", "energy_above_the_lowest_kj_per_mol": 8.2}
{"conformer": "4", "shape": "C1-C2-N4-C5 -179°; C2-N4-C5-C6 72°; C6-C7-S8-C9 43°; C13-C14-N15-C16 42°; N4 on C5 equatorial; S8 on C7 axial; N15 on C14 axial", "energy_above_the_lowest_kj_per_mol": 16.2}